Conformers of COC(=O)NS(=O)(=O)c1ccc(N)cc1C[C@H]1CC[C@@H]1C(C)C (calculated, isolated molecules, atoms numbered as in the SMILES, hydrogens last, machine-learned potential, ±0.1 kcal/mol)

| conformer | shape | energy above the lowest (kcal/mol) |
| --- | --- | --- |
| 1 | C1-O2-C3-O4 -1°; O2-C3-N5-S6 176°; C3-N5-S6-O7 -173°; N5-S6-C9-C10 112°; C11-C12-N13-H30 -159° | 0.00 |
| 2 | C1-O2-C3-O4 0°; O2-C3-N5-S6 -2°; C3-N5-S6-O7 56°; N5-S6-C9-C10 -75°; C11-C12-N13-H30 -24° | 0.90 |
| 3 | C1-O2-C3-O4 2°; O2-C3-N5-S6 9°; C3-N5-S6-O7 48°; N5-S6-C9-C10 116°; C11-C12-N13-H30 25° | 1.35 |
| 4 | C1-O2-C3-O4 0°; O2-C3-N5-S6 174°; C3-N5-S6-O7 180°; N5-S6-C9-C10 -112°; C11-C12-N13-H30 159° | 1.75 |
| 5 | C1-O2-C3-O4 0°; O2-C3-N5-S6 173°; C3-N5-S6-O7 -179°; N5-S6-C9-C10 -108°; C11-C12-N13-H30 -159° | 1.90 |